Computed forces (±0.009 eV/Å), one bond to hydrogen stretched or pressed. Atoms in the order of the SMILES, hydrogens last

molecule	bond	relaxed length (Å)	length (Å)	force on H, away from its neighbour (eV/Å)	energy above the relaxed shape (eV)
N#Cc1ccc([C@@H](O)/C=C/CCl)cc1	C7–H17	1.096	1.425	-4.103	0.927
N#Cc1ccc(CSCCC(=O)O)cc1	C7–H18	1.086	1.412	-4.575	1.006